Torsional energies of O=C(O)c1ccn[nH]1 (calculated, isolated molecules, the rest relaxed at each angle, atoms numbered as in the SMILES, hydrogens last, from a machine-learned potential, ±0.4 kJ/mol)

O1-C2-C4-C5 angle (degrees),torsional energy (kJ/mol)
0,4
60,27
120,23
180,0
240,23
300,27